Distorted molecules: calculated positions (Å) and forces (eV/Å, ±0.009); atoms in the order of the SMILES, hydrogens last

## C#CC[C@@H](CC=O)CCCl

Energy above the relaxed shape: 5.182 eV

21
positions, forces
C 2.079 -2.371 0.929 -9.051 2.871 -1.031
C 0.905 -2.073 0.729 -0.692 1.021 -0.336
C -0.634 -1.533 0.393 9.716 8.272 8.594
C -0.606 -0.120 -0.138 3.488 0.404 5.410
C 0.006 0.837 1.137 0.347 1.678 -9.392
C -0.810 0.969 2.199 -2.184 2.725 6.304
O -1.939 0.566 2.367 0.227 -0.198 -0.295
C 0.131 0.033 -1.378 2.454 1.553 0.544
C -0.221 1.297 -2.007 5.726 2.878 -0.697
Cl 0.778 1.490 -3.709 -1.237 -0.338 1.719
H 2.953 -2.688 0.989 7.155 -2.527 0.672
H -1.062 -1.670 1.268 -2.822 -0.565 3.542
H -0.794 -2.035 -0.280 -4.217 -9.972 -12.020
H -1.566 0.165 -0.172 -3.631 1.156 -0.577
H 0.288 1.958 0.638 -1.190 -2.536 1.497
H 0.956 0.570 1.346 3.078 -1.406 1.007
H -0.295 1.665 3.059 -1.066 -1.393 -1.318
H 1.244 0.002 -1.250 -0.940 -0.107 0.110
H -0.105 -0.705 -2.025 -0.743 -2.688 -2.060
H -1.163 1.532 -2.229 -3.763 0.334 -1.075
H 0.230 2.192 -1.468 -0.656 -1.162 -0.598

## COc1ccc(/C=C/OCCl)cc1

Energy above the relaxed shape: 0.406 eV

24
positions, forces
C -0.239 4.148 2.018 -1.165 -0.747 -0.583
O -0.157 3.746 0.644 0.050 -1.717 0.632
C -0.099 2.342 0.443 0.451 1.998 -0.394
C -0.079 1.375 1.450 -0.523 1.793 -1.377
C -0.046 0.069 1.065 0.169 -2.280 0.263
C 0.041 -0.404 -0.250 0.275 4.540 -0.084
C 0.103 -1.762 -0.541 -0.206 -3.103 -1.960
C -0.218 -2.296 -1.755 -0.106 1.017 0.667
O -0.188 -3.598 -2.147 0.588 -0.147 0.661
C 0.404 -4.489 -1.250 -0.198 -0.383 -0.681
Cl -0.674 -4.957 0.070 -0.305 0.001 0.449
C 0.137 0.655 -1.233 -0.269 -1.160 0.002
C 0.051 1.994 -0.913 -0.153 -0.757 1.031
H 0.611 3.801 2.584 0.390 0.035 0.161
H -0.315 5.219 1.994 0.153 0.369 0.108
H -1.167 3.737 2.478 0.542 0.261 -0.216
H -0.221 1.681 2.451 0.076 -0.046 0.902
H -0.075 -0.682 1.850 -0.030 0.017 -0.021
H 0.396 -2.448 0.232 0.021 -0.054 0.397
H -0.596 -1.689 -2.569 0.040 0.004 0.109
H 0.566 -5.395 -1.807 0.128 -0.195 -0.183
H 1.333 -4.148 -0.811 0.028 0.398 -0.021
H 0.261 0.407 -2.285 0.052 -0.101 0.206
H 0.110 2.747 -1.673 -0.007 0.259 -0.070

## N[C@@](O)(CC=O)OC(F)(F)F

Energy above the relaxed shape: 1.531 eV

17
positions, forces
N 1.440 -0.958 -0.642 -0.971 -5.941 -1.392
C 0.510 -0.168 -0.061 -0.801 1.111 1.122
O 0.636 -0.221 1.385 -1.593 1.926 -1.566
C 0.704 1.189 -0.746 -0.102 2.115 9.163
C -0.229 2.290 0.073 2.212 -0.892 -5.611
O -0.751 2.105 1.098 -1.266 -0.238 2.961
O -0.814 -0.553 -0.485 -0.423 -0.281 0.368
C -1.502 -1.531 0.217 1.428 1.130 -3.380
F -0.774 -2.570 0.402 1.912 -2.219 0.834
F -1.964 -1.118 1.300 -1.296 1.452 3.761
F -2.500 -1.923 -0.518 -1.437 -0.043 -1.396
H 1.272 -2.000 -0.390 0.429 2.377 -0.590
H 2.345 -0.765 -0.385 2.293 0.834 0.761
H -0.006 0.513 1.640 1.048 -1.153 0.207
H 1.711 1.557 -0.472 -0.230 -0.309 -0.651
H 0.503 1.147 -1.694 -1.072 -0.073 -5.290
H -0.355 3.189 -0.572 -0.132 0.201 0.700

## C=C[C@@H](OC/C=C\CC(C)=O)C(N)=O

Energy above the relaxed shape: 2.425 eV

29
positions, forces
C 1.407 -3.570 1.656 0.029 -0.029 -0.023
C 1.117 -3.097 0.447 -0.025 0.021 0.024
C 0.112 -2.021 0.180 -0.027 -0.012 0.047
O -0.464 -1.605 1.400 0.052 -0.100 -0.085
C -1.489 -0.613 1.244 -0.169 -1.072 0.765
C -0.997 0.721 1.714 -1.130 -7.495 3.544
C -0.991 1.578 0.848 3.955 12.233 1.770
C -1.184 2.032 -0.450 -1.406 -1.287 -3.452
C 0.039 2.417 -1.266 0.441 0.015 0.282
C -0.174 2.545 -2.747 -0.095 0.021 0.070
O 1.122 2.600 -0.749 -0.128 -0.072 -0.067
C 0.751 -0.833 -0.558 0.005 -0.051 0.005
N 1.809 -0.271 0.059 -0.009 0.005 0.035
O 0.298 -0.443 -1.625 -0.005 0.035 -0.009
H 2.146 -4.348 1.780 -0.017 0.019 -0.001
H 0.904 -3.195 2.534 -0.008 0.009 0.018
H 1.620 -3.479 -0.432 0.022 -0.017 -0.028
H -0.663 -2.392 -0.498 0.013 -0.003 0.006
H -2.322 -0.942 1.867 -0.072 -0.118 -0.043
H -1.829 -0.586 0.209 0.000 0.034 -0.011
H -0.698 0.745 2.755 0.073 0.450 -0.250
H -0.466 2.712 1.499 -1.286 -2.651 -1.683
H -1.620 1.150 -0.915 -0.258 0.153 -1.296
H -1.913 2.840 -0.576 0.044 -0.091 0.380
H -0.291 1.539 -3.147 -0.008 -0.013 0.000
H -1.082 3.107 -2.963 -0.011 0.000 -0.017
H 0.687 3.021 -3.206 -0.005 0.010 0.036
H 1.993 -0.541 1.010 0.007 0.008 -0.027
H 2.056 0.667 -0.219 0.014 -0.001 0.007